Computed conformers (gas phase, atoms numbered as in the SMILES, hydrogens last, ±0.4 kJ/mol):

**NC(=O)C/N=C\CCO**

| conformer | shape | relative energy (kJ/mol) |
| --- | --- | --- |
| 1 | H10-N1-C2-O3 3°; N1-C2-C4-N5 2°; C2-C4-N5-C6 -179°; N5-C6-C7-C8 105°; C6-C7-C8-O9 -64° | 0.0 |
| 2 | H10-N1-C2-O3 178°; N1-C2-C4-N5 4°; C2-C4-N5-C6 175°; N5-C6-C7-C8 -105°; C6-C7-C8-O9 -61° | 1.9 |
| 3 | H10-N1-C2-O3 0°; N1-C2-C4-N5 3°; C2-C4-N5-C6 174°; N5-C6-C7-C8 -99°; C6-C7-C8-O9 -176° | 3.1 |
| 4 | H10-N1-C2-O3 0°; N1-C2-C4-N5 -2°; C2-C4-N5-C6 -177°; N5-C6-C7-C8 117°; C6-C7-C8-O9 174° | 3.5 |
| 5 | H10-N1-C2-O3 0°; N1-C2-C4-N5 -4°; C2-C4-N5-C6 -175°; N5-C6-C7-C8 102°; C6-C7-C8-O9 173° | 3.8 |

**C=CN1CCN[C@@]1(B(O)O)[C@@H](O)COC(F)(F)F**

| conformer | shape | relative energy (kJ/mol) |
| --- | --- | --- |
| 1 | C1-C2-N3-C4 165°; N6-C7-B8-O9 -69°; C7-B8-O9-H27 177°; C7-B8-O10-H28 -2°; N6-C7-C11-O12 -75°; hydrogen bond O10-H···O12 1.87 Å | 0.0 |
| 2 | C1-C2-N3-C4 -16°; N6-C7-B8-O9 -36°; C7-B8-O9-H27 -175°; C7-B8-O10-H28 0°; N6-C7-C11-O12 -175°; hydrogen bond O10-H···O12 1.88 Å | 4.0 |
| 3 | C1-C2-N3-C4 -3°; N6-C7-B8-O9 -82°; C7-B8-O9-H27 -13°; C7-B8-O10-H28 -177°; N6-C7-C11-O12 -167°; hydrogen bond O12-H···O10 2.18 Å | 14.4 |
| 4 | C1-C2-N3-C4 4°; N6-C7-B8-O9 176°; C7-B8-O9-H27 178°; C7-B8-O10-H28 -178°; N6-C7-C11-O12 -69° | 17.1 |
| 5 | C1-C2-N3-C4 -8°; N6-C7-B8-O9 -37°; C7-B8-O9-H27 -176°; C7-B8-O10-H28 179°; N6-C7-C11-O12 178°; hydrogen bond N6-H···O9 2.24 Å; hydrogen bond O12-H···O10 2.01 Å | 28.5 |